Geometry, computed (gas phase, Å, at the energy minimum)

C1CC[C@H]2SC[C@@H]3NCN[C@H]3[C@H]2SC1, C10H18N2S2:

Rotational constants (GHz): 0.923, 0.467, 0.356

32
C10H18N2S2
C -2.5672 1.9895 -0.2132
C -2.6522 1.1806 1.0853
C -1.3462 1.1897 1.8822
C -0.1674 0.3598 1.3645
S -0.3808 -1.3660 1.9047
C 1.2014 -2.0565 1.3468
C 1.4031 -1.7442 -0.1157
N 2.6576 -2.2205 -0.6977
C 2.8571 -1.3557 -1.8792
N 1.9959 -0.1566 -1.7422
C 1.4573 -0.2420 -0.3908
C 0.1402 0.4771 -0.1411
S -1.1424 -0.2295 -1.2173
C -2.2345 1.1878 -1.4721
H -1.8221 2.7777 -0.0859
H -3.5135 2.5015 -0.3971
H -3.4151 1.6290 1.7232
H -2.9728 0.1577 0.8809
H -1.5447 0.8651 2.9057
H -1.0081 2.2278 1.9520
H 0.7231 0.7248 1.8867
H 1.1460 -3.1281 1.5309
H 2.0167 -1.6429 1.9470
H 0.5765 -2.1778 -0.6868
H 3.4016 -2.0298 -0.0358
H 3.9078 -1.0774 -1.9430
H 2.5849 -1.8901 -2.7885
H 1.2126 -0.2451 -2.3805
H 2.1922 0.1900 0.3021
H 0.2517 1.5327 -0.4048
H -3.1367 0.7307 -1.8797
H -1.8218 1.8405 -2.2404

CC(=O)/C=C(\O)CO, C5H8O3:

Rotational constants (GHz): 3.774, 1.261, 0.960

16
C5H8O3
C -0.1699 2.6981 -0.0731
C 0.5318 1.3943 0.1801
O 1.7168 1.3830 0.5371
C -0.2179 0.1707 -0.0081
C 0.3737 -1.0317 0.2066
O 1.6349 -1.1656 0.5912
C -0.3122 -2.3556 0.0386
O -1.6154 -2.2640 -0.4851
H -1.0414 2.7813 0.5759
H -0.5269 2.7295 -1.1023
H 0.5094 3.5244 0.1091
H -1.2565 0.2032 -0.2933
H 1.9865 -0.2408 0.6798
H 0.3348 -2.9942 -0.5684
H -0.3962 -2.8221 1.0195
H -1.5515 -2.0105 -1.4076

NC[C@]12CC[C@H]1C[C@@H]1CNCC[C@H]12, C11H20N2:

Rotational constants (GHz): 1.202, 0.662, 0.561

33
C11H20N2
N 0.7004 -0.5747 -3.0385
C -0.1438 0.4668 -2.4665
C -0.0076 0.7269 -0.9733
C -0.6833 2.0518 -0.5294
C 0.6968 2.6299 -0.1377
C 1.3770 1.2825 -0.4775
C 1.7729 0.4341 0.7371
C 0.4395 -0.1193 1.2329
C 0.4372 -1.3125 2.1643
N -0.9561 -1.6872 2.3997
C -1.6463 -2.0960 1.1794
C -1.6952 -0.9377 0.1860
C -0.2739 -0.4721 -0.0713
H 1.6734 -0.3940 -2.8257
H 0.4786 -1.4766 -2.6396
H -1.1848 0.2209 -2.6938
H 0.0724 1.3961 -2.9993
H -1.1885 2.5793 -1.3384
H -1.3811 1.9497 0.3000
H 1.0210 3.4560 -0.7671
H 0.7946 2.9322 0.9051
H 2.1703 1.3480 -1.2227
H 2.3109 1.0128 1.4895
H 2.4173 -0.3931 0.4254
H -0.1224 0.6781 1.7308
H 1.0204 -2.1266 1.7025
H 0.8974 -1.0726 3.1235
H -1.0051 -2.4289 3.0837
H -1.1482 -2.9501 0.6929
H -2.6538 -2.4115 1.4489
H -2.2895 -0.1262 0.6112
H -2.1827 -1.2645 -0.7356
H 0.2821 -1.3215 -0.4968

NC[C@]12CC[C@H]1C[C@@H]1CNCC[C@@H]12, C11H20N2:

Rotational constants (GHz): 1.254, 0.713, 0.529

33
C11H20N2
N -1.0932 -2.4547 1.6149
C -0.4566 -1.1922 1.9942
C 0.3843 -0.6658 0.8520
C 1.7034 -1.4690 0.6597
C 2.5226 -0.2396 1.1159
C 1.2351 0.6161 1.1611
C 1.0447 1.5460 -0.0372
C 0.5713 0.6256 -1.1689
C -0.0906 1.3251 -2.3464
N -1.3617 1.9112 -1.9430
C -2.2857 0.8785 -1.4890
C -1.7398 0.2522 -0.2174
C -0.3623 -0.3703 -0.4526
H -1.6034 -2.8441 2.3965
H -0.3834 -3.1338 1.3693
H 0.1854 -1.2788 2.8817
H -1.2428 -0.4769 2.2405
H 1.7978 -2.3448 1.3028
H 1.8871 -1.7778 -0.3687
H 3.2785 0.1113 0.4133
H 2.9915 -0.3717 2.0891
H 1.0422 1.1076 2.1145
H 0.2745 2.2904 0.1650
H 1.9625 2.0781 -0.2946
H 1.4339 0.0760 -1.5579
H 0.5581 2.1182 -2.7223
H -0.2219 0.5902 -3.1568
H -1.7626 2.4186 -2.7193
H -2.4312 0.0933 -2.2489
H -3.2549 1.3386 -1.2976
H -1.6729 1.0368 0.5403
H -2.4208 -0.5137 0.1552
H -0.4891 -1.2808 -1.0453

C[C@]1(CSc2ccn[nH]2)NC[C@H](F)[C@H]1/C=N/O, C10H15FN4OS:

Rotational constants (GHz): 0.596, 0.276, 0.258

32
C10H15FN4OS
C -1.5905 -2.1424 0.3128
C -0.9332 -0.7734 0.2859
C -0.4406 -0.4289 -1.1280
S 0.6702 -1.6430 -1.9015
C 2.2324 -0.9516 -1.5509
C 3.2739 -0.6031 -2.3905
C 4.2835 -0.1541 -1.5197
N 3.8994 -0.2065 -0.2446
N 2.6603 -0.7155 -0.2907
N 0.1985 -0.7490 1.2405
C 0.1797 0.5751 1.8690
C -1.2880 0.8659 2.0777
F -1.7323 0.0703 3.1399
C -1.9412 0.3426 0.8023
C -2.2459 1.4248 -0.1862
N -1.6652 2.5541 -0.0972
O -2.0786 3.4068 -1.1254
H -0.8649 -2.9171 0.0704
H -2.0078 -2.3386 1.3009
H -2.4005 -2.1929 -0.4154
H 0.0644 0.5360 -1.1473
H -1.2999 -0.3607 -1.7968
H 3.2840 -0.6621 -3.4634
H 5.2655 0.2139 -1.7627
H 2.0698 -0.8228 0.5285
H 0.0080 -1.4335 1.9634
H 0.6027 1.3161 1.1881
H 0.7481 0.5786 2.7958
H -1.5319 1.8973 2.3127
H -2.8830 -0.1365 1.0712
H -2.9543 1.2408 -0.9907
H -1.5826 4.2091 -0.9481

C[C@]1(CSc2ccn[nH]2)NC[C@H](F)[C@@H]1/C=N/O, C10H15FN4OS:

Rotational constants (GHz): 0.674, 0.301, 0.234

32
C10H15FN4OS
C 2.0829 -1.5630 0.3673
C 0.9133 -0.7151 0.8603
C 1.2142 0.7425 0.5196
S 0.0067 1.9372 1.1907
C -0.5208 2.7741 -0.2465
C -0.4892 4.1255 -0.5338
C -1.0969 4.2287 -1.7973
N -1.4663 3.0382 -2.2654
N -1.1294 2.1729 -1.2970
N 0.7608 -0.8873 2.3094
C -0.0049 -2.1235 2.5029
C -0.7924 -2.3934 1.2104
F -0.3577 -3.5948 0.6456
C -0.4458 -1.2161 0.2994
C -0.4780 -1.5414 -1.1525
N -1.0125 -0.7017 -1.9485
O -0.9314 -1.1226 -3.2751
H 2.9933 -1.2473 0.8736
H 1.9219 -2.6195 0.5741
H 2.2209 -1.4463 -0.7083
H 1.2435 0.8757 -0.5610
H 2.1920 1.0001 0.9241
H -0.0794 4.9029 0.0847
H -1.2722 5.1100 -2.3897
H -1.2586 1.1774 -1.4536
H 0.2026 -0.1166 2.6603
H -0.6498 -2.0332 3.3738
H 0.6629 -2.9696 2.6632
H -1.8642 -2.5040 1.3593
H -1.1724 -0.4238 0.4984
H -0.0391 -2.4591 -1.5305
H -1.3540 -0.4067 -3.7578